# Computed conformers (gas phase, atoms numbered as in the SMILES, hydrogens last, ±0.4 kJ/mol)

## C=Cc1cc(C(C)(C)C)on1

conformer  shape                                energy above the lowest (kJ/mol)
1          C1-C2-C3-C4 -1°; C4-C5-C6-C7 120°    0.00
2          C1-C2-C3-C4 -180°; C4-C5-C6-C7 120°  6.82

## C=Cc1cc(C2CC2)no1

conformer  shape                                 energy above the lowest (kJ/mol)
1          C1-C2-C3-C4 -180°; C4-C5-C6-C7 -35°   0.00
2          C1-C2-C3-C4 -180°; C4-C5-C6-C7 -160°  1.00
3          C1-C2-C3-C4 0°; C4-C5-C6-C7 -34°      3.46
4          C1-C2-C3-C4 -1°; C4-C5-C6-C7 -152°    4.31

## C=Cc1cc(CC(C)=O)no1

conformer  shape                                                energy above the lowest (kJ/mol)
1          C1-C2-C3-C4 -180°; C4-C5-C6-C7 70°; C5-C6-C7-C8 79°  0.00
2          C1-C2-C3-C4 1°; C4-C5-C6-C7 65°; C5-C6-C7-C8 78°     3.08
3          C1-C2-C3-C4 -1°; C4-C5-C6-C7 71°; C5-C6-C7-C8 54°    4.03

## C=Cc1cc(CC)on1

conformer  shape                                energy above the lowest (kJ/mol)
1          C1-C2-C3-C4 1°; C4-C5-C6-C7 -115°    0.00
2          C1-C2-C3-C4 180°; C4-C5-C6-C7 -111°  6.81

## C=Cc1cc(OC(F)(F)F)on1

conformer  shape                                                  energy above the lowest (kJ/mol)
1          C1-C2-C3-C4 -1°; C4-C5-O6-C7 0°; C5-O6-C7-F8 61°       0.00
2          C1-C2-C3-C4 0°; C4-C5-O6-C7 -179°; C5-O6-C7-F8 -61°    6.02
3          C1-C2-C3-C4 -179°; C4-C5-O6-C7 -1°; C5-O6-C7-F8 -180°  7.02
4          C1-C2-C3-C4 -180°; C4-C5-O6-C7 -180°; C5-O6-C7-F8 61°  12.90

## C=Cc1cc([S@@](C)=O)no1

conformer  shape                                energy above the lowest (kJ/mol)
1          C1-C2-C3-C4 179°; C4-C5-S6-C7 -130°  0.00
2          C1-C2-C3-C4 0°; C4-C5-S6-C7 -128°    2.71